Conformers (computed, isolated molecules, atoms numbered as in the SMILES, hydrogens last, from a machine-learned potential, ±0.004 eV)

C[C@@H](C[C@H](C)c1nncc(B(O)O)n1)c1ccncc1

conformer	shape	ΔE (eV)
1	C1-C2-C3-C4 52°; C2-C3-C4-C5 -179°; C3-C4-C6-N7 -124°; C9-C10-B11-O12 -4°; C10-B11-O12-H32 178°; hydrogen bond O13-H···N14 2.29 Å	0.000
2	C1-C2-C3-C4 -157°; C2-C3-C4-C5 72°; C3-C4-C6-N7 118°; C9-C10-B11-O12 -175°; C10-B11-O12-H32 0°; hydrogen bond O12-H···N14 2.30 Å	0.047
3	C1-C2-C3-C4 -160°; C2-C3-C4-C5 67°; C3-C4-C6-N7 121°; C9-C10-B11-O12 138°; C10-B11-O12-H32 3°; hydrogen bond O13-H···N18 2.18 Å	0.145
4	C1-C2-C3-C4 -176°; C2-C3-C4-C5 53°; C3-C4-C6-N7 -67°; C9-C10-B11-O12 5°; C10-B11-O12-H32 6°; hydrogen bond O13-H···N14 2.21 Å	0.159
5	C1-C2-C3-C4 -64°; C2-C3-C4-C5 -164°; C3-C4-C6-N7 48°; C9-C10-B11-O12 1°; C10-B11-O12-H32 1°; hydrogen bond O13-H···N14 2.24 Å	0.320

C[C@H](C[C@H](C)c1ccncc1)c1nncc(B(O)O)n1

conformer	shape	ΔE (eV)
1	C1-C2-C3-C4 159°; C2-C3-C4-C5 -178°; C3-C4-C6-C7 56°; C1-C2-C12-N13 60°; C15-C16-B17-O18 176°; hydrogen bond O18-H···N20 2.27 Å	0.000
2	C1-C2-C3-C4 159°; C2-C3-C4-C5 179°; C3-C4-C6-C7 60°; C1-C2-C12-N13 65°; C15-C16-B17-O18 -114°; hydrogen bond O19-H···N9 1.98 Å	0.108
3	C1-C2-C3-C4 170°; C2-C3-C4-C5 71°; C3-C4-C6-C7 100°; C1-C2-C12-N13 69°; C15-C16-B17-O18 -179°; hydrogen bond O18-H···N20 2.28 Å	0.158
4	C1-C2-C3-C4 -67°; C2-C3-C4-C5 -87°; C3-C4-C6-C7 -121°; C1-C2-C12-N13 -161°; C15-C16-B17-O18 3°	0.538

C[C@@](CC(F)(F)F)([C@H]1CC[C@@H](C(F)(F)F)CC1)[C@@H](CN)C(F)F

conformer	shape	ΔE (eV)
1	C1-C2-C3-C4 -180°; C2-C3-C4-F5 -71°; C1-C2-C8-C9 160°; C10-C11-C12-F13 59°; C1-C2-C18-C19 -54°	0.000
2	C1-C2-C3-C4 58°; C2-C3-C4-F5 62°; C1-C2-C8-C9 64°; C10-C11-C12-F13 -59°; C1-C2-C18-C19 58°; C2 on C8 equatorial; C12 on C11 axial	0.046
3	C1-C2-C3-C4 -63°; C2-C3-C4-F5 -67°; C1-C2-C8-C9 174°; C10-C11-C12-F13 -63°; C1-C2-C18-C19 171°	0.083
4	C1-C2-C3-C4 179°; C2-C3-C4-F5 67°; C1-C2-C8-C9 -62°; C10-C11-C12-F13 -175°; C1-C2-C18-C19 -156°	0.114
5	C1-C2-C3-C4 -51°; C2-C3-C4-F5 74°; C1-C2-C8-C9 -82°; C10-C11-C12-F13 177°; C1-C2-C18-C19 158°	0.134

C[C@@](CC(F)(F)F)([C@H]1CC[C@H](C(F)(F)F)CC1)[C@H](CN)C(F)F

conformer	shape	ΔE (eV)
1	C1-C2-C3-C4 168°; C2-C3-C4-F5 170°; C1-C2-C8-C9 -56°; C10-C11-C12-F13 59°; C1-C2-C18-C19 -161°; C2 on C8 equatorial; C12 on C11 equatorial	0.000
2	C1-C2-C3-C4 175°; C2-C3-C4-F5 -163°; C1-C2-C8-C9 -69°; C10-C11-C12-F13 58°; C1-C2-C18-C19 -170°; C2 on C8 equatorial; C12 on C11 equatorial	0.066
3	C1-C2-C3-C4 -78°; C2-C3-C4-F5 167°; C1-C2-C8-C9 -60°; C10-C11-C12-F13 178°; C1-C2-C18-C19 -43°; C2 on C8 equatorial; C12 on C11 equatorial	0.085
4	C1-C2-C3-C4 -62°; C2-C3-C4-F5 50°; C1-C2-C8-C9 -175°; C10-C11-C12-F13 -62°; C1-C2-C18-C19 45°; C2 on C8 equatorial; C12 on C11 equatorial	0.093
5	C1-C2-C3-C4 -65°; C2-C3-C4-F5 60°; C1-C2-C8-C9 172°; C10-C11-C12-F13 59°; C1-C2-C18-C19 -64°; C2 on C8 equatorial; C12 on C11 equatorial	0.102

C[C@@H](CC(F)(F)F)[C@H]1CCCCCO1

conformer	shape	ΔE (eV)
1	C1-C2-C3-C4 -62°; C2-C3-C4-F5 74°; C1-C2-C8-C9 56°	0.000
2	C1-C2-C3-C4 -65°; C2-C3-C4-F5 -170°; C1-C2-C8-C9 173°	0.038
3	C1-C2-C3-C4 -179°; C2-C3-C4-F5 167°; C1-C2-C8-C9 -60°	0.063
4	C1-C2-C3-C4 -80°; C2-C3-C4-F5 -57°; C1-C2-C8-C9 168°	0.083
5	C1-C2-C3-C4 -59°; C2-C3-C4-F5 -47°; C1-C2-C8-C9 66°	0.090

C[C@@](CC(F)F)(c1ccnc2cnccc12)[C@H](S)Cl

conformer	shape	ΔE (eV)
1	C1-C2-C3-C4 73°; C2-C3-C4-F5 81°; C1-C2-C7-C8 0°; C1-C2-C17-S18 62°; C2-C17-S18-H32 -73°	0.000
2	C1-C2-C3-C4 39°; C2-C3-C4-F5 58°; C1-C2-C7-C8 -123°; C1-C2-C17-S18 175°; C2-C17-S18-H32 174°	0.035
3	C1-C2-C3-C4 -19°; C2-C3-C4-F5 72°; C1-C2-C7-C8 3°; C1-C2-C17-S18 64°; C2-C17-S18-H32 -71°	0.045
4	C1-C2-C3-C4 78°; C2-C3-C4-F5 176°; C1-C2-C7-C8 19°; C1-C2-C17-S18 -65°; C2-C17-S18-H32 -67°	0.072
5	C1-C2-C3-C4 -166°; C2-C3-C4-F5 -60°; C1-C2-C7-C8 126°; C1-C2-C17-S18 68°; C2-C17-S18-H32 180°	0.093